Calculated isomers of C9H8F3NO2 (gas phase, 298.15 K, from a machine-learned potential, ±0.03 eV)

isomer,relative enthalpy (eV)
O=[N+]([O-])CCc1cccc(C(F)(F)F)c1,2.965
O=[N+]([O-])c1cccc(CCC(F)(F)F)c1,2.865
C=Cc1ccc(OC(F)(F)F)cc1NO,2.689
O/N=C(\Cc1ccccc1)OC(F)(F)F,2.136
O=C(Cc1ccc(C(F)(F)F)cc1)NO,1.552
FC(F)(F)OC/N=C/Oc1ccccc1,1.303
COc1cnc(C(C)=O)c(C(F)(F)F)c1,1.260
O=C(CC(F)(F)F)[C@@H](O)c1ccncc1,0.818
CC(=O)Nc1cccc(OC(F)(F)F)c1,0.094
O=C(NCO)c1cccc(C(F)(F)F)c1,0.040
Nc1ccc(CC(=O)OC(F)(F)F)cc1,0.037
NC(=O)[C@@H](OC(F)(F)F)c1ccccc1,0.000